# Bond dissociation enthalpy by substituent (calculated, gas phase, 298.15 K, ±0.5 kcal/mol)

substituent	molecule	product	bond dissociation enthalpy (kcal/mol)
methylthio	CSc1ccc(C(=O)O)[nH]1	CSC1=CC=C(C(=O)O)[N]1 + [H]	89.1
cyclopropyl	O=C(O)c1ccc(C2CC2)[nH]1	O=C(O)C1=CC=C(C2CC2)[N]1 + [H]	93.6
ethyl	CCc1ccc(C(=O)O)[nH]1	CCC1=CC=C(C(=O)O)[N]1 + [H]	95.3
ethynyl	C#Cc1ccc(C(=O)O)[nH]1	C#CC1=CC=C(C(=O)O)[N]1 + [H]	95.9
benzyl	O=C(O)c1ccc(Cc2ccccc2)[nH]1	O=C(O)C1=CC=C(Cc2ccccc2)[N]1 + [H]	96.8
hydroxymethyl	O=C(O)c1ccc(CO)[nH]1	O=C(O)C1=CC=C(CO)[N]1 + [H]	99.1
carboxy	O=C(O)c1ccc(C(=O)O)[nH]1	O=C(O)C1=CC=C(C(=O)O)[N]1 + [H]	103.3
methoxycarbonyl	COC(=O)c1ccc(C(=O)O)[nH]1	COC(=O)C1=CC=C(C(=O)O)[N]1 + [H]	106.2

substituent	molecule	product	bond dissociation enthalpy (kcal/mol)
4-fluorophenyl	Fc1ccc(C2=NNCC2)cc1	Fc1ccc(C2=NN[CH]C2)cc1 + [H]	88.8
ethynyl	C#CC1=NNCC1	C#CC1=NN[CH]C1 + [H]	88.9
trimethylsilyl	C[Si](C)(C)C1=NNCC1	C[Si](C)(C)C1=NN[CH]C1 + [H]	89.6
cyclopropyl	C1CC(C2CC2)=NN1	[CH]1CC(C2CC2)=NN1 + [H]	89.8
methoxymethyl	COCC1=NNCC1	COCC1=NN[CH]C1 + [H]	89.9
amino	NC1=NNCC1	NC1=NN[CH]C1 + [H]	90.1
methylthio	CSC1=NNCC1	CSC1=NN[CH]C1 + [H]	90.4
bromo	BrC1=NNCC1	BrC1=NN[CH]C1 + [H]	90.4